# Computed heats of reaction (gas phase, 298.15 K, machine-learned potential, ±3 kJ/mol)

| reaction | type | reaction enthalpy (kJ/mol) | Gibbs energy of reaction (kJ/mol) |
| --- | --- | --- | --- |
| CN(C)C1CCNS1 + ClCl ⇌ CN(C)C1(Cl)CCNS1 + Cl | chlorination of a saturated carbon | -138 | -137 |
| CN(C)C1CCNS1 + ClCl ⇌ CN(C)C1CC(Cl)NS1 + Cl | chlorination of a saturated carbon | -128 | -125 |
| CN(C)c1nc(C=O)cs1 + CN ⇌ CN=Cc1csc(N(C)C)n1 + O | imine formation with methylamine | -22 | -17 |
| CN(C)c1nc(C=O)cs1 + OO ⇌ CN(C)c1nc(C(=O)O)cs1 + O | oxidation of the C(=O)-H group with hydrogen peroxide | -365 | -359 |
| CN(C)c1nc(C=O)cs1 + CO ⇌ COC(O)c1csc(N(C)C)n1 | addition of methanol to the carbonyl group | -39 | 14 |
| CN(C)c1nc(C=O)cs1 + ClCl ⇌ CN(C)c1nc(C=O)c(Cl)s1 + Cl | chlorination of the aromatic ring | -95 | -94 |
| CN(C)c1nc(C=O)cs1 + O ⇌ CN(C)c1nc(C(O)O)cs1 | hydration of the carbonyl group | -19 | 28 |
| CN(C)c1nc(C=O)cs1 + C#N ⇌ CN(C)c1nc(C(O)C#N)cs1 | addition of hydrogen cyanide to the carbonyl group | -47 | -1 |
| CN(C)c1nc(C=O)cs1 + [H][H] ⇌ CN(C)c1nc(CO)cs1 | hydrogenation of the C=O bond | -67 | -32 |
| CN(C)c1nc(C=O)cs1 + C ⇌ C=O + Cc1csc(N(C)C)n1 | exchange of groups with methane | 45 | 39 |
| CC#CC1C=C(Br)C1 + O ⇌ CC#CC1CC(Br)C1O | addition of water to the C=C bond | -73 | -25 |
| CC#CC1C=C(Br)C1 + [H][H] ⇌ CC#CC1CC(Br)C1 | hydrogenation of the C=C bond | -141 | -104 |
| CC#CC1C=C(Br)C1 + Br ⇌ CC#CC1CC(Br)(Br)C1 | addition of hydrogen bromide to the C=C bond | -79 | -32 |
| CC#CC1C=C(Br)C1 + ClCl ⇌ ClCC#CC1C=C(Br)C1 + Cl | chlorination of a saturated carbon | -101 | -96 |
| CC#CC1C=C(Br)C1 + Br ⇌ CC#CC1CC(Br)C1Br | addition of hydrogen bromide to the C=C bond | -92 | -46 |
| CC#CC1C=C(Br)C1 + O ⇌ CC#CC1CC(O)(Br)C1 | addition of water to the C=C bond | -80 | -31 |
| CC#CC1C=C(Br)C1 + Cl ⇌ CC#CC1C=C(Cl)C1 + Br | exchange of bromine for chlorine | 4 | 4 |
| CC#CC1C=C(Br)C1 + Cl ⇌ CC#CC1CC(Br)C1Cl | addition of hydrogen chloride to the C=C bond | -85 | -39 |